Calculated tautomeric equilibria (gas phase, 298.15 K, ±0.011 to 0.03 eV):

tautomer A	tautomer B	ΔH (A to B) (eV)	ΔG (A to B) (eV)
OC=CC(O)c1ccccc1	O=CCC(O)c1ccccc1	-0.343	-0.351
OC=CC(O)c1cccs1	O=CCC(O)c1cccs1	-0.439	-0.424
OC=CC(O)c1ccncc1	O=CCC(O)c1ccncc1	-0.382	-0.383
[O-][N+](O)=CC(O)Cc1ccccc1	O=[N+]([O-])CC(O)Cc1ccccc1	-0.526	-0.516
OC=C(F)Cl	O=CC(F)Cl	-0.370	-0.389
[O-][N+](O)=C(F)Cl	O=[N+]([O-])C(F)Cl	-0.823	-0.819
C=C(O)C(C)(N)C#N	CC(=O)C(C)(N)C#N	-0.395	-0.445
C=C(O)C(N)(C#N)CCc1ccccc1	CC(=O)C(N)(C#N)CCc1ccccc1	-0.413	-0.419